**Computed electron affinities of radicals (gas phase, 298.15 K, ±2 kJ/mol)**

radical: anion | electron affinity (kJ/mol)
CSC1CO[C](C(N)=O)C1: CSC1CO[C-](C(N)=O)C1 | 105.3
N#CCOC(=O)[C](O)Br: N#CCOC(=O)[C-](O)Br | 197.0
N#C[CH]OC(=O)C(O)Br: N#C[CH-]OC(=O)C(O)Br | 218.5
COCC([O])CF: COCC([O-])CF | 229.7
[NH]C(=O)N1CCC(C(F)(F)F)C1: [NH-]C(=O)N1CCC(C(F)(F)F)C1 | 271.9
CSC1COC(C([NH])=O)C1: CSC1COC(C([NH-])=O)C1 | 300.7